Proton affinities, computed (gas phase, 298.15 K, ±0.02 eV)

**C#CCOc1ncon1**

{"ion_formed": "C#CCOc1nco[nH+]1", "atom": "N", "proton_affinity_ev": 8.691}
{"ion_formed": "C#CCOc1noc[nH+]1", "atom": "N", "proton_affinity_ev": 8.680}
{"ion_formed": "C#CC[OH+]c1ncon1", "atom": "O", "proton_affinity_ev": 7.360}

**C#CCn1cccn1**

{"ion_formed": "C#CCn1ccc[nH+]1", "atom": "N", "proton_affinity_ev": 9.513}

**C#CCn1ccnc1**

{"ion_formed": "C#CCn1cc[nH+]c1", "atom": "N", "proton_affinity_ev": 9.957}

**C#CN(C#N)C1CCC1**

{"ion_formed": "C#CN(C#[NH+])C1CCC1", "atom": "N", "proton_affinity_ev": 8.581}
{"ion_formed": "C#C[NH+](C#N)C1CCC1", "atom": "N", "proton_affinity_ev": 7.618}

**C#CN1CCCCCC1**

{"ion_formed": "C#C[NH+]1CCCCCC1", "atom": "N", "proton_affinity_ev": 9.252}

**C#CN1CCCSC1**

{"ion_formed": "C#C[NH+]1CCCSC1", "atom": "N", "proton_affinity_ev": 9.119}
{"ion_formed": "C#CN1CCC[SH+]C1", "atom": "S", "proton_affinity_ev": 8.746}

**C#CNc1cccnc1**

{"ion_formed": "C#CNc1ccc[nH+]c1", "atom": "N", "proton_affinity_ev": 9.765}
{"ion_formed": "C#C[NH2+]c1cccnc1", "atom": "N", "proton_affinity_ev": 8.206}